# Effects of one substituent, calculated (isolated molecules, 298.15 K, ±0.02 eV)

## Bond dissociation enthalpy

substituent: molecule, product, bond dissociation enthalpy (eV)
methylthio: CSCN(C)C(=O)COC(C)=O, CSC[N]C(=O)COC(C)=O + [CH3], 3.817
methyl: CCN(C)C(=O)COC(C)=O, CC[N]C(=O)COC(C)=O + [CH3], 3.820
4-methoxyphenyl: COc1ccc(CN(C)C(=O)COC(C)=O)cc1, COc1ccc(C[N]C(=O)COC(C)=O)cc1 + [CH3], 3.848
amino: CC(=O)OCC(=O)N(C)CN, CC(=O)OCC(=O)[N]CN + [CH3], 3.852
chloro: CC(=O)OCC(=O)N(C)CCl, CC(=O)OCC(=O)[N]CCl + [CH3], 4.091

substituent: molecule, product, bond dissociation enthalpy (eV)
isopropyl: CC(C)c1ccnc(S)n1, CC(C)c1c[c]nc(S)n1 + [H], 4.634
methoxycarbonyl: COC(=O)c1ccnc(S)n1, COC(=O)c1c[c]nc(S)n1 + [H], 4.662
methylthio: CSc1ccnc(S)n1, CSc1c[c]nc(S)n1 + [H], 4.666
hydroxymethyl: OCc1ccnc(S)n1, OCc1c[c]nc(S)n1 + [H], 4.673
nitro: O=[N+]([O-])c1ccnc(S)n1, O=[N+]([O-])c1c[c]nc(S)n1 + [H], 4.700

## Deprotonation enthalpy

substituent: molecule, product, deprotonation enthalpy (eV)
ethynyl: C#Cc1cc(Cc2ccccc2)[nH]n1, C#Cc1cc(Cc2ccccc2)[n-]n1, 14.858
allyl: C=CCc1cc(Cc2ccccc2)[nH]n1, C=CCc1cc(Cc2ccccc2)[n-]n1, 15.140
isopropyl: CC(C)c1cc(Cc2ccccc2)[nH]n1, CC(C)c1cc(Cc2ccccc2)[n-]n1, 15.193
H: c1ccc(Cc2ccn[nH]2)cc1, c1ccc(Cc2ccn[n-]2)cc1, 15.202
amino: Nc1cc(Cc2ccccc2)[nH]n1, Nc1cc(Cc2ccccc2)[n-]n1, 15.259